Calculated positions (Å), relaxed molecules. Atoms in no particular order

atom x y z
H1 1.247 0.759 -0.090
H2 1.656 2.121 0.975
C3 -0.138 2.257 -1.720
H4 -1.684 0.478 0.263
C5 -0.433 -1.196 0.515
S6 0.616 -2.155 1.486
C7 0.273 -2.867 -0.942
H8 -1.770 -0.216 1.888
C9 0.942 -3.228 0.192
C10 -0.089 1.048 1.548
C11 -1.097 0.030 1.069
C12 0.840 1.592 0.488
H13 1.604 -4.065 0.336
H14 -0.680 2.953 -2.345
H15 0.220 1.346 -2.181
C16 -0.513 -1.697 -0.754
H17 -0.276 3.435 0.008
S18 -0.032 1.539 3.093
C19 0.094 2.516 -0.434
H20 -1.120 -1.239 -1.523
H21 0.339 -3.413 -1.871

Bonds of each atom but hydrogen, with their lengths:
C3: H14 1.081, H15 1.082, C19 1.332
C5: S6 1.721, C11 1.500, C16 1.367
S6: C5 1.721, C9 1.712
C7: C9 1.365, C16 1.422, H21 1.080
C9: S6 1.712, C7 1.365, H13 1.077
C10: C11 1.511, C12 1.511, S18 1.622
C11: H4 1.093, C5 1.500, H8 1.088, C10 1.511
C12: H1 1.093, H2 1.088, C10 1.511, C19 1.503
C16: C5 1.367, C7 1.422, H20 1.081
S18: C10 1.622
C19: C3 1.332, C12 1.503, H17 1.085

Double bonds: C3=C19, C10=S18
Aromatic bonds: C5:S6, C5:C16, S6:C9, C7:C9, C7:C16

SMILES: C=CCC(=S)Cc1cccs1

Atoms in the order of the SMILES: C3, C19, C12, C10, S18, C11, C5, C16, C7, C9, S6

atom x y z
C1 -1.538 1.993 -2.542
C2 0.049 0.869 1.246
H3 -0.717 -1.549 0.001
C4 0.489 -0.562 1.519
H5 0.407 1.612 -3.339
H6 0.710 1.611 1.677
H7 1.389 -0.668 2.105
F8 2.487 -3.045 1.943
C9 1.103 -2.529 0.097
H10 -3.405 2.317 -1.557
C11 -0.711 0.034 2.221
C12 -2.376 2.011 -1.443
H13 -2.495 1.646 0.664
H14 -0.621 0.251 3.274
C15 -0.210 1.614 -2.453
C16 -0.525 1.246 -0.077
F17 3.197 -1.547 0.577
C18 -1.856 1.633 -0.208
H19 -1.678 -0.335 1.910
C20 0.289 1.241 -1.213
C21 0.250 -1.581 0.490
H22 1.321 0.932 -1.122
F23 -2.031 2.354 -3.738
H24 0.836 -3.247 -0.663
C25 2.481 -2.682 0.652
F26 3.160 -3.618 -0.021

Bonds of each atom but hydrogen, with their lengths:
C1: C12 1.382, C15 1.384, F23 1.343
C2: C4 1.522, H6 1.083, C11 1.492, C16 1.491
C4: C2 1.522, H7 1.079, C11 1.513, C21 1.468
F8: C25 1.341
C9: C21 1.334, H24 1.079, C25 1.493
C11: C2 1.492, C4 1.513, H14 1.079, H19 1.081
C12: C1 1.382, H10 1.080, C18 1.392
C15: C1 1.384, H5 1.080, C20 1.388
C16: C2 1.491, C18 1.392, C20 1.398
F17: C25 1.344
C18: C12 1.392, H13 1.081, C16 1.392
C20: C15 1.388, C16 1.398, H22 1.081
C21: H3 1.084, C4 1.468, C9 1.334
F23: C1 1.343
C25: F8 1.341, C9 1.493, F17 1.344, F26 1.338
F26: C25 1.338

Double bond: C9=C21
Aromatic bonds: C1:C12, C1:C15, C12:C18, C15:C20, C16:C18, C16:C20

C21=C9 Z: C4 and C25 on the same side

SMILES: Fc1ccc([C@H]2C[C@H]2/C=C\C(F)(F)F)cc1

Atoms in the order of the SMILES: F23, C1, C12, C18, C16, C2, C11, C4, C21, C9, C25, F17, F8, F26, C20, C15

atom x y z
N1 0.617 -1.769 0.177
C2 0.331 -0.546 -0.596
S3 -0.971 1.843 0.028
H4 -1.490 -1.207 0.429
H5 -0.626 3.959 1.185
F6 -2.218 -1.872 -2.104
C7 -1.212 -2.463 -1.352
H8 -1.618 -3.374 -0.914
C9 -0.749 -1.511 -0.299
H10 -0.388 -2.717 -2.016
H11 0.676 -1.522 1.159
C12 -0.144 3.029 0.942
C13 1.408 1.318 0.788
H14 2.348 0.807 0.937
C15 1.113 2.617 1.282
H16 1.799 3.214 1.862
H17 0.754 -0.573 -1.594
C18 0.369 0.766 0.086

Bonds of each atom but hydrogen, with their lengths:
N1: C2 1.475, C9 1.469, H11 1.014
C2: N1 1.475, C9 1.478, H17 1.084, C18 1.479
S3: C12 1.711, C18 1.720
F6: C7 1.388
C7: F6 1.388, H8 1.089, C9 1.493, H10 1.088
C9: N1 1.469, C2 1.478, H4 1.082, C7 1.493
C12: S3 1.711, H5 1.075, C15 1.366
C13: H14 1.080, C15 1.421, C18 1.370
C15: C12 1.366, C13 1.421, H16 1.079
C18: C2 1.479, S3 1.720, C13 1.370

Aromatic bonds: S3:C12, S3:C18, C12:C15, C13:C15, C13:C18

SMILES: FC[C@H]1N[C@@H]1c1cccs1

Atoms in the order of the SMILES: F6, C7, C9, N1, C2, C18, C13, C15, C12, S3

atom x y z
H1 -1.544 -0.472 1.898
C2 -0.470 1.187 0.237
C3 0.375 -1.308 2.081
C4 0.326 1.428 -2.069
H5 2.227 -1.775 3.300
H6 -0.147 -1.838 -1.064
C7 0.283 -0.028 -2.116
C8 1.358 -1.558 2.730
H9 0.577 -0.522 -3.029
O10 0.672 2.122 -3.021
C11 -0.117 -0.758 -1.050
N12 -0.519 -0.176 0.122
C13 -0.815 -0.998 1.284
H14 -0.074 3.055 -0.660
C15 -0.083 1.983 -0.784
H16 -1.282 -1.920 0.943
H17 -0.768 1.580 1.200

Bonds of each atom but hydrogen, with their lengths:
C2: N12 1.369, C15 1.351, H17 1.082
C3: C8 1.204, C13 1.465
C4: C7 1.457, O10 1.228, C15 1.458
C7: C4 1.457, H9 1.079, C11 1.352
C8: C3 1.204, H5 1.062
O10: C4 1.228
C11: H6 1.081, C7 1.352, N12 1.369
N12: C2 1.369, C11 1.369, C13 1.454
C13: H1 1.089, C3 1.465, N12 1.454, H16 1.088
C15: C2 1.351, C4 1.458, H14 1.079

Double bond: C4=O10
Triple bond: C3#C8
Aromatic bonds: C2:N12, C2:C15, C4:C7, C4:C15, C7:C11, C11:N12

SMILES: C#CCn1ccc(=O)cc1

Atoms in the order of the SMILES: C8, C3, C13, N12, C2, C15, C4, O10, C7, C11

atom x y z
C1 -0.071 1.187 0.463
H2 -1.050 -2.195 4.063
H3 0.610 -4.007 3.759
N4 -0.149 2.911 -2.818
H5 -0.310 3.228 -0.162
C6 -0.538 -1.207 2.233
O7 -1.454 4.204 -4.037
H8 2.046 -4.028 1.742
H9 0.113 2.637 -3.754
C10 -0.176 2.204 -0.473
C11 -0.415 -2.208 3.188
C12 1.316 -3.242 1.880
C13 0.100 0.580 -2.234
O14 -1.947 3.912 -1.938
C15 0.265 -1.210 1.088
H16 -1.277 -0.428 2.361
C17 -0.104 1.895 -1.828
C18 0.513 -3.229 3.015
C19 0.139 -0.140 0.077
H20 0.148 0.342 -3.288
N21 -1.281 3.720 -2.933
H22 1.838 -2.245 0.056
H23 0.372 -1.447 -1.611
H24 -0.115 1.433 1.514
C25 0.231 -0.426 -1.286
C26 1.193 -2.241 0.925

Bonds of each atom but hydrogen, with their lengths:
C1: C10 1.386, C19 1.398, H24 1.080
N4: H9 1.010, C17 1.419, N21 1.396
C6: C11 1.389, C15 1.399, H16 1.081
O7: N21 1.218
C10: C1 1.386, H5 1.079, C17 1.392
C11: H2 1.081, C6 1.389, C18 1.391
C12: H8 1.082, C18 1.390, C26 1.389
C13: C17 1.391, H20 1.082, C25 1.388
O14: N21 1.213
C15: C6 1.399, C19 1.477, C26 1.397
C17: N4 1.419, C10 1.392, C13 1.391
C18: H3 1.081, C11 1.391, C12 1.390
C19: C1 1.398, C15 1.477, C25 1.396
N21: N4 1.396, O7 1.218, O14 1.213
C25: C13 1.388, C19 1.396, H23 1.081
C26: C12 1.389, C15 1.397, H22 1.082

Double bond: O14=N21
Aromatic bonds: C1:C10, C1:C19, C6:C11, C6:C15, C10:C17, C11:C18, C12:C18, C12:C26, C13:C17, C13:C25, C15:C26, C19:C25

SMILES: O=[N+]([O-])Nc1ccc(-c2ccccc2)cc1

Atoms in the order of the SMILES: O14, N21, O7, N4, C17, C10, C1, C19, C15, C26, C12, C18, C11, C6, C25, C13

atom x y z
H1 1.773 -1.599 -2.349
H2 -2.045 1.211 0.556
H3 -1.585 -2.380 1.349
C4 2.004 -1.977 -1.355
H5 1.646 -3.002 -1.301
O6 1.856 -0.413 0.464
C7 -1.354 0.732 -0.139
H8 0.488 1.278 -1.166
H9 -1.917 0.459 -1.033
H10 1.943 3.271 1.174
C11 -1.975 -1.465 0.906
H12 -2.619 -0.974 1.635
H13 -0.688 2.562 -1.067
O14 0.029 2.239 1.822
H15 3.074 -1.937 -1.187
H16 -0.227 -0.295 1.377
C17 1.306 -1.132 -0.331
C18 -0.846 -0.539 0.517
C19 -0.262 1.721 -0.515
C20 0.432 2.297 0.689
O21 1.563 2.941 0.351
O22 -0.027 -1.268 -0.432
H23 -2.572 -1.728 0.034

Bonds of each atom but hydrogen, with their lengths:
C4: H1 1.088, H5 1.087, H15 1.084, C17 1.500
O6: C17 1.205
C7: H2 1.091, H9 1.091, C18 1.518, C19 1.521
C11: H3 1.089, H12 1.090, C18 1.511, H23 1.089
O14: C20 1.204
C17: C4 1.500, O6 1.205, O22 1.344
C18: C7 1.518, C11 1.511, H16 1.087, O22 1.450
C19: C7 1.521, H8 1.087, H13 1.092, C20 1.504
C20: O14 1.204, C19 1.504, O21 1.345
O21: H10 0.965, C20 1.345
O22: C17 1.344, C18 1.450

Double bonds: O6=C17, O14=C20

C18 [C@H]: H16, C11, C7 anticlockwise seen from O22

SMILES: CC(=O)O[C@H](C)CCC(=O)O

Atoms in the order of the SMILES: C4, C17, O6, O22, C18, C11, C7, C19, C20, O14, O21

atom x y z
H1 0.561 2.160 1.335
C2 0.381 1.127 1.063
C3 -0.722 1.336 -3.298
H4 1.976 0.389 3.558
B5 -0.582 -0.975 -2.040
H6 -0.732 -2.148 -2.217
H7 -1.780 -0.394 -3.759
H8 -0.273 -2.541 0.100
C9 0.895 0.479 3.442
H10 0.619 1.501 3.691
C11 0.248 -1.190 1.673
H12 0.322 -1.971 2.419
H13 -0.084 -0.478 -4.090
C14 -0.090 -1.508 0.367
C15 0.041 0.812 -0.243
H16 -0.038 1.610 -0.967
H17 0.430 -0.194 4.160
N18 -0.658 2.490 -3.253
C19 0.493 0.134 2.039
C20 -0.202 -0.519 -0.628
C21 -0.804 -0.117 -3.350

Bonds of each atom but hydrogen, with their lengths:
C2: H1 1.083, C15 1.386, C19 1.397
C3: N18 1.157, C21 1.456
B5: H6 1.196, C20 1.532, C21 1.582
C9: H4 1.091, H10 1.088, H17 1.088, C19 1.500
C11: H12 1.083, C14 1.386, C19 1.395
C14: H8 1.083, C11 1.386, C20 1.407
C15: C2 1.386, H16 1.080, C20 1.407
N18: C3 1.157
C19: C2 1.397, C9 1.500, C11 1.395
C20: B5 1.532, C14 1.407, C15 1.407
C21: C3 1.456, B5 1.582, H7 1.094, H13 1.094

Triple bond: C3#N18
Aromatic bonds: C2:C15, C2:C19, C11:C14, C11:C19, C14:C20, C15:C20

SMILES: Cc1ccc(BCC#N)cc1

Atoms in the order of the SMILES: C9, C19, C2, C15, C20, B5, C21, C3, N18, C14, C11

atom x y z
H1 -1.545 -1.018 1.902
H2 0.700 -2.646 0.614
H3 1.959 -1.682 1.415
C4 -0.629 1.488 -1.487
H5 1.357 1.948 -0.938
N6 -0.629 0.254 -2.121
C7 -1.202 -0.750 0.904
H8 -0.808 2.120 1.219
O9 -1.378 2.397 -1.727
C10 0.208 -0.686 -1.540
C11 0.886 -1.838 1.329
C12 0.500 1.458 -0.472
C13 0.811 -0.038 -0.284
N14 0.244 -0.585 0.942
C15 0.209 2.205 0.811
H16 1.882 -0.219 -0.262
H17 -1.695 0.181 0.624
O18 0.349 -1.820 -1.917
H19 -1.245 0.037 -2.888
H20 -1.526 -1.535 0.207
O21 1.050 2.866 1.367
H22 0.502 -2.134 2.303

Bonds of each atom but hydrogen, with their lengths:
C4: N6 1.387, O9 1.202, C12 1.518
N6: C4 1.387, C10 1.386, H19 1.007
C7: H1 1.089, N14 1.456, H17 1.090, H20 1.099
O9: C4 1.202
C10: N6 1.386, C13 1.537, O18 1.203
C11: H2 1.095, H3 1.088, N14 1.460, H22 1.088
C12: C4 1.518, H5 1.092, C13 1.540, C15 1.513
C13: C10 1.537, C12 1.540, N14 1.457, H16 1.086
N14: C7 1.456, C11 1.460, C13 1.457
C15: H8 1.099, C12 1.513, O21 1.206
O18: C10 1.203
O21: C15 1.206

Double bonds: C4=O9, C10=O18, C15=O21

SMILES: CN(C)[C@H]1C(=O)NC(=O)[C@H]1C=O

Atoms in the order of the SMILES: C11, N14, C7, C13, C10, O18, N6, C4, O9, C12, C15, O21